Reaction energies (calculated, gas phase, 298.15 K, from a machine-learned potential, ±0.7 kcal/mol)

| reaction | type | reaction enthalpy (kcal/mol) | ΔG (kcal/mol) | log10 K |
| --- | --- | --- | --- | --- |
| N#Cc1ccc(C(N)CCl)cc1 + chlorine, ClCl = N#Cc1ccc(C(N)(Cl)CCl)cc1 + hydrogen chloride, Cl | chlorination of a saturated carbon | -32.0 | -30.8 | 22.6 |
| N#Cc1ccc(C(N)CCl)cc1 = C=C(N)c1ccc(C#N)cc1 + hydrogen chloride, Cl | loss of hydrogen chloride | 7.9 | -2.6 | 1.9 |
| N#Cc1ccc(C(N)CCl)cc1 + chlorine, ClCl = N#Cc1ccc(C(N)CCl)c(Cl)c1 + hydrogen chloride, Cl | chlorination of the aromatic ring | -26.7 | -25.8 | 18.9 |
| N#Cc1ccc(C(N)CCl)cc1 + methane, C = CC(N)c1ccc(C#N)cc1 + chloromethane, CCl | exchange of groups with methane | 4.8 | 3.3 | -2.4 |
| CC(C)(C)CC(O)CC1CC1 + chlorine, ClCl = CC(C)(C)CC(O)(Cl)CC1CC1 + hydrogen chloride, Cl | chlorination of a saturated carbon | -33.1 | -31.8 | 23.3 |
| CC(C)(C)CC(O)CC1CC1 + chlorine, ClCl = CC(C)(C)CC(O)CC1(Cl)CC1 + hydrogen chloride, Cl | chlorination of a saturated carbon | -29.7 | -28.7 | 21.0 |
| CC(C)(C)CC(O)CC1CC1 + methane, C = CC(C)(C)CCO + ethylcyclopropane, CCC1CC1 | exchange of groups with methane | 7.2 | 4.0 | -2.9 |
| CC(C)(C)CC(O)CC1CC1 + hydrogen, [H][H] = CCCCC(O)CC(C)(C)C | opening of the three-membered ring with hydrogen | -34.8 | -27.6 | 20.3 |
| CC(=O)OC1CCN(S)C(=O)C1 + methane, C = ethane, CC + O=COC1CCN(S)C(=O)C1 | exchange of groups with methane | 10.3 | 10.0 | -7.3 |
| CC(=O)OC1CCN(S)C(=O)C1 + chlorine, ClCl = CC(=O)OC1CC(=O)N(S)C(Cl)C1 + hydrogen chloride, Cl | chlorination of a saturated carbon | -31.8 | -31.1 | 22.8 |
| CC(=O)OC1CCN(S)C(=O)C1 + chlorine, ClCl = O=C(CCl)OC1CCN(S)C(=O)C1 + hydrogen chloride, Cl | chlorination of a saturated carbon | -22.3 | -21.2 | 15.6 |
| CC(=O)OC1CCN(S)C(=O)C1 + water, O = acetic acid, CC(=O)O + O=C1CC(O)CCN1S | hydrolysis of the C(=O)-O bond | 4.1 | 2.4 | -1.8 |
| NC(N)C(=O)NCc1ccccc1 + nitric acid, O[N+](=O)[O-] = NC(N)C(=O)NCc1cccc([N+](=O)[O-])c1 + water, O | nitration of the aromatic ring with nitric acid | -30.8 | -29.1 | 21.3 |
| NC(N)C(=O)NCc1ccccc1 + methane, C = CNC(=O)C(N)N + toluene, Cc1ccccc1 | exchange of groups with methane | 4.1 | 0.1 | -0.1 |
| NC(N)C(=O)NCc1ccccc1 + chlorine, ClCl = NC(N)(Cl)C(=O)NCc1ccccc1 + hydrogen chloride, Cl | chlorination of a saturated carbon | -33.5 | -32.7 | 24.0 |
| NC(N)C(=O)NCc1ccccc1 + methane, C = CC(N)N + O=CNCc1ccccc1 | exchange of groups with methane | 10.8 | 7.9 | -5.8 |
| NCc1cc([N+](=O)[O-])no1 + nitric acid, O[N+](=O)[O-] = NCc1onc([N+](=O)[O-])c1[N+](=O)[O-] + water, O | nitration of the aromatic ring with nitric acid | -18.2 | -16.5 | 12.1 |
| NCc1cc([N+](=O)[O-])no1 + methane, C = methylamine, CN + Cc1cc([N+](=O)[O-])no1 | exchange of groups with methane | 2.8 | 0.7 | -0.5 |
| NCc1cc([N+](=O)[O-])no1 + chlorine, ClCl = NC(Cl)c1cc([N+](=O)[O-])no1 + hydrogen chloride, Cl | chlorination of a saturated carbon | -30.5 | -29.6 | 21.7 |
| NCc1cc([N+](=O)[O-])no1 + 3 hydrogen, [H][H] = NCc1cc(N)no1 + 2 water, O | reduction of the nitro group with hydrogen | -119.7 | -116.3 | 85.3 |
| CSCC(C)(C)C(N)=O + hydrogen peroxide, OO = CS(=O)CC(C)(C)C(N)=O + water, O | oxidation of the sulfur atom with hydrogen peroxide | -54.7 | -52.5 | 38.5 |
| CSCC(C)(C)C(N)=O + chlorine, ClCl = CSCC(C)(CCl)C(N)=O + hydrogen chloride, Cl | chlorination of a saturated carbon | -27.8 | -27.4 | 20.1 |
| CSCC(C)(C)C(N)=O + chlorine, ClCl = CSC(Cl)C(C)(C)C(N)=O + hydrogen chloride, Cl | chlorination of a saturated carbon | -29.8 | -29.2 | 21.4 |
| CSCC(C)(C)C(N)=O + methane, C = CC(C)(C)C(N)=O + dimethyl sulfide, CSC | exchange of groups with methane | 3.7 | 0.5 | -0.3 |